**Computed conformers of CSc1cc(OCC[C@@H](O)O[C@H]2CCCC[C@H]2O)ccc1N (isolated molecules, atoms numbered as in the SMILES, hydrogens last, machine-learned potential, ±0.004 eV)**

conformer  shape                                                                                                                                                                  relative energy (eV)
1          C1-S2-C3-C4 103°; C4-C5-O6-C7 -16°; C5-O6-C7-C8 -148°; O6-C7-C8-C9 58°; C7-C8-C9-O10 -78°; O11 on C12 axial; O18 on C17 equatorial; hydrogen bond O18-H···O11 2.25 Å   0.000
2          C1-S2-C3-C4 -109°; C4-C5-O6-C7 42°; C5-O6-C7-C8 116°; O6-C7-C8-C9 -60°; C7-C8-C9-O10 177°; O11 on C12 equatorial; O18 on C17 axial; hydrogen bond O18-H···O11 2.22 Å   0.037
3          C1-S2-C3-C4 -104°; C4-C5-O6-C7 13°; C5-O6-C7-C8 152°; O6-C7-C8-C9 -58°; C7-C8-C9-O10 -171°; O11 on C12 axial; O18 on C17 equatorial; hydrogen bond O10-H···O18 2.07 Å  0.070
4          C1-S2-C3-C4 108°; C4-C5-O6-C7 121°; C5-O6-C7-C8 152°; O6-C7-C8-C9 -63°; C7-C8-C9-O10 176°; O11 on C12 equatorial; O18 on C17 axial; hydrogen bond O18-H···O11 2.22 Å   0.239
5          C1-S2-C3-C4 108°; C4-C5-O6-C7 8°; C5-O6-C7-C8 74°; O6-C7-C8-C9 61°; C7-C8-C9-O10 62°; O11 on C12 equatorial; O18 on C17 axial; hydrogen bond O10-H···O18 1.89 Å        0.240